Computed reaction energies (isolated molecules, 298.15 K, ±0.5 to 1.1 kcal/mol)

| reaction | type | heat of reaction (kcal/mol) |
| --- | --- | --- |
| O=CCC(=O)c1ccc(Cl)cc1 + CN ⇌ CN=C(CC=O)c1ccc(Cl)cc1 + O | imine formation with methylamine | -0.5 |
| O=CCC(=O)c1ccc(Cl)cc1 + ClCl ⇌ O=CC(Cl)C(=O)c1ccc(Cl)cc1 + Cl | chlorination of a saturated carbon | -24.5 |
| O=CCC(=O)c1ccc(Cl)cc1 + [H][H] ⇌ O=C(CCO)c1ccc(Cl)cc1 | hydrogenation of the C=O bond | -20.9 |
| O=CCC(=O)c1ccc(Cl)cc1 + NO ⇌ O=C(CC=NO)c1ccc(Cl)cc1 + O | oxime formation | -14.5 |
| CC(=O)Oc1ccnc(CO)n1 + O ⇌ CC(=O)O + OCc1nccc(O)n1 | hydrolysis of the C(=O)-O bond | -8.9 |
| CC(=O)Oc1ccnc(CO)n1 ⇌ CC(=O)Oc1ccnc(C=O)n1 + [H][H] | loss of hydrogen from the alcohol | 22.7 |
| CC(=O)Oc1ccnc(CO)n1 + ClCl ⇌ CC(=O)Oc1ccnc(C(O)Cl)n1 + Cl | chlorination of a saturated carbon | -31.9 |
| CC(=O)Oc1ccnc(CO)n1 + O[N+](=O)[O-] ⇌ CC(=O)Oc1cc([N+](=O)[O-])nc(CO)n1 + O | nitration of the aromatic ring with nitric acid | -25.4 |
| O=C(C=CO)CO + C ⇌ CC=CO + O=CCO | exchange of groups with methane | 21.0 |
| O=C(C=CO)CO + Br ⇌ O=C(CO)C(Br)CO | addition of hydrogen bromide to the C=C bond | -0.9 |
| O=C(C=CO)CO + O ⇌ OC=CC(O)(O)CO | hydration of the carbonyl group | 3.8 |
| O=C(C=CO)CO ⇌ O=CC(=O)C=CO + [H][H] | loss of hydrogen from the alcohol | 23.5 |
| CC(=O)Oc1cccc(NCCO)c1 ⇌ C=CNc1cccc(OC(C)=O)c1 + O | loss of water | 5.5 |
| CC(=O)Oc1cccc(NCCO)c1 ⇌ CC(=O)Oc1cccc(NCC=O)c1 + [H][H] | loss of hydrogen from the alcohol | 17.8 |
| CC(=O)Oc1cccc(NCCO)c1 + ClCl ⇌ CC(=O)Oc1cccc(NCC(O)Cl)c1 + Cl | chlorination of a saturated carbon | -34.5 |
| CC(=O)Oc1cccc(NCCO)c1 + O[N+](=O)[O-] ⇌ CC(=O)Oc1cc(NCCO)cc([N+](=O)[O-])c1 + O | nitration of the aromatic ring with nitric acid | -30.8 |
| COCC#CCS + [H][H] ⇌ COCC=CCS | hydrogenation of the C#C bond to C=C | -42.7 |
| COCC#CCS + C ⇌ C#CCS + CCOC | exchange of groups with methane | 3.6 |
| COCC#CCS + ClCl ⇌ SCC#CCOCCl + Cl | chlorination of a saturated carbon | -32.5 |
| COCC#CCS + C ⇌ CC#CCOC + CS | exchange of groups with methane | 0.9 |
| CC(=O)Oc1ccc2cccc(S(C)(=O)=O)c2c1 + ClCl ⇌ CS(=O)(=O)c1cccc2ccc(OC(=O)CCl)cc12 + Cl | chlorination of a saturated carbon | -22.1 |
| CC(=O)Oc1ccc2cccc(S(C)(=O)=O)c2c1 + ClCl ⇌ CC(=O)Oc1ccc2cccc(S(C)(=O)=O)c2c1Cl + Cl | chlorination of the aromatic ring | -15.5 |
| CC(=O)Oc1ccc2cccc(S(C)(=O)=O)c2c1 + ClCl ⇌ CC(=O)Oc1cc2c(S(C)(=O)=O)cccc2cc1Cl + Cl | chlorination of the aromatic ring | -27.3 |
| CC(=O)Oc1ccc2cccc(S(C)(=O)=O)c2c1 + O[N+](=O)[O-] ⇌ CC(=O)Oc1cc([N+](=O)[O-])c2cccc(S(C)(=O)=O)c2c1 + O | nitration of the aromatic ring with nitric acid | -24.7 |